# Conformers of CC(C)c1cc(N)ccc1C[C@]12CCC[C@]1(CN)[C@H](C)SC2 (computed, gas phase, atoms numbered as in the SMILES, hydrogens last, machine-learned potential, ±0.4 kJ/mol)

conformer,shape,energy above the lowest (kJ/mol)
1,C1-C2-C4-C5 -72°; C5-C6-N7-H31 -27°; C9-C10-C11-C12 -87°; C10-C11-C12-C13 -67°; C15-C16-C17-N18 -63°,0.0
2,C1-C2-C4-C5 -73°; C5-C6-N7-H31 -156°; C9-C10-C11-C12 -87°; C10-C11-C12-C13 -66°; C15-C16-C17-N18 -61°,2.9
3,C1-C2-C4-C5 51°; C5-C6-N7-H31 -156°; C9-C10-C11-C12 -87°; C10-C11-C12-C13 -65°; C15-C16-C17-N18 -60°,3.1
4,C1-C2-C4-C5 90°; C5-C6-N7-H31 157°; C9-C10-C11-C12 -9°; C10-C11-C12-C13 -62°; C15-C16-C17-N18 174°,21.5
5,C1-C2-C4-C5 -103°; C5-C6-N7-H31 27°; C9-C10-C11-C12 17°; C10-C11-C12-C13 -77°; C15-C16-C17-N18 -60°,21.9